## Calculated vibrations of C#Cc1cccc(C(=O)O)c1SC, C10H8O2S (gas phase, harmonic)

Harmonic vibrations (cm^-1): 39, 63, 88, 129, 144, 164, 171, 264, 278, 301, 348, 383, 420, 450, 509, 554, 558, 585, 637, 663, 704, 722, 726, 760, 777, 788, 842, 887, 962, 985, 1000, 1018, 1068, 1122, 1162, 1194, 1255, 1289, 1292, 1354, 1418, 1436, 1473, 1484, 1490, 1612, 1616, 1802, 2165, 3054, 3155, 3157, 3197, 3212, 3226, 3417, 3459
Zero-point energy: 4.155 eV
Entropy at 298.15 K (vibrations below 60 cm^-1 counted as 60): 461.5 J/(mol K)
Rotational constants (GHz): 1.034, 0.649, 0.423